**Conformers (calculated, isolated molecules, atoms numbered as in the SMILES, hydrogens last, from a machine-learned potential, ±0.004 eV)**

CP(C)[C@@H](CC(=O)O)C(=O)O:

{"conformer": "1", "shape": "C1-P2-C4-C5 -178°; P2-C4-C5-C6 -171°; C4-C5-C6-O7 4°; C5-C6-O8-H21 -180°; P2-C4-C9-O10 -90°", "delta_e_ev": 0.000}
{"conformer": "2", "shape": "C1-P2-C4-C5 -85°; P2-C4-C5-C6 -174°; C4-C5-C6-O7 8°; C5-C6-O8-H21 -179°; P2-C4-C9-O10 79°", "delta_e_ev": 0.035}
{"conformer": "3", "shape": "C1-P2-C4-C5 60°; P2-C4-C5-C6 -173°; C4-C5-C6-O7 1°; C5-C6-O8-H21 179°; P2-C4-C9-O10 -93°", "delta_e_ev": 0.084}
{"conformer": "4", "shape": "C1-P2-C4-C5 68°; P2-C4-C5-C6 -180°; C4-C5-C6-O7 3°; C5-C6-O8-H21 -180°; P2-C4-C9-O10 84°", "delta_e_ev": 0.095}
{"conformer": "5", "shape": "C1-P2-C4-C5 58°; P2-C4-C5-C6 -176°; C4-C5-C6-O7 0°; C5-C6-O8-H21 180°; P2-C4-C9-O10 82°", "delta_e_ev": 0.174}

CP(C)C[C@@H](C(=O)O)c1ccc(C(F)(F)F)cc1:

{"conformer": "1", "shape": "C1-P2-C4-C5 -168°; P2-C4-C5-C6 176°; C4-C5-C6-O7 29°; C5-C6-O8-H28 -177°; C4-C5-C9-C10 -69°", "delta_e_ev": 0.000}
{"conformer": "2", "shape": "C1-P2-C4-C5 83°; P2-C4-C5-C6 69°; C4-C5-C6-O7 39°; C5-C6-O8-H28 -178°; C4-C5-C9-C10 -64°", "delta_e_ev": 0.030}
{"conformer": "3", "shape": "C1-P2-C4-C5 -76°; P2-C4-C5-C6 80°; C4-C5-C6-O7 39°; C5-C6-O8-H28 -176°; C4-C5-C9-C10 114°", "delta_e_ev": 0.042}
{"conformer": "4", "shape": "C1-P2-C4-C5 61°; P2-C4-C5-C6 82°; C4-C5-C6-O7 32°; C5-C6-O8-H28 -176°; C4-C5-C9-C10 117°", "delta_e_ev": 0.057}

CP(C)C[C@@H](C(=O)O)c1ccc(N)cc1:

{"conformer": "1", "shape": "C1-P2-C4-C5 -170°; P2-C4-C5-C6 176°; C4-C5-C6-O7 30°; C5-C6-O8-H25 -177°; C4-C5-C9-C10 -68°", "delta_e_ev": 0.000}
{"conformer": "2", "shape": "C1-P2-C4-C5 -177°; P2-C4-C5-C6 69°; C4-C5-C6-O7 38°; C5-C6-O8-H25 -177°; C4-C5-C9-C10 117°", "delta_e_ev": 0.041}
{"conformer": "3", "shape": "C1-P2-C4-C5 -76°; P2-C4-C5-C6 79°; C4-C5-C6-O7 38°; C5-C6-O8-H25 -176°; C4-C5-C9-C10 -65°", "delta_e_ev": 0.052}
{"conformer": "4", "shape": "C1-P2-C4-C5 -169°; P2-C4-C5-C6 -178°; C4-C5-C6-O7 32°; C5-C6-O8-H25 -176°; C4-C5-C9-C10 -61°", "delta_e_ev": 0.059}
{"conformer": "5", "shape": "C1-P2-C4-C5 60°; P2-C4-C5-C6 80°; C4-C5-C6-O7 32°; C5-C6-O8-H25 -176°; C4-C5-C9-C10 118°", "delta_e_ev": 0.064}